Computed electron affinities of radicals (isolated molecules, 298.15 K, from a machine-learned potential, ±0.02 eV)

| radical | anion | electron affinity (eV) |
| --- | --- | --- |
| CSCS[CH]C(N)=O | CSCS[CH-]C(N)=O | 1.937 |
| CSCSCC([NH])=O | CSCSCC([NH-])=O | 3.204 |
| CSCSCC[NH] | CSCSCC[NH-] | 1.289 |
| CSCSCC[O] | CSCSCC[O-] | 2.330 |